Proton affinities, computed (isolated molecules, 298.15 K, ±3 kJ/mol):

**N#Cc1cccc2ccc(O)cc12**

| ion formed | atom | proton affinity (kJ/mol) |
| --- | --- | --- |
| [NH+]#Cc1cccc2ccc(O)cc12 | N | 831 |
| N#Cc1cccc2ccc([OH2+])cc12 | O | 728 |

**N#Cc1cccc2ccc([N+](=O)[O-])cc12**

| ion formed | atom | proton affinity (kJ/mol) |
| --- | --- | --- |
| [NH+]#Cc1cccc2ccc([N+](=O)[O-])cc12 | N | 800 |

**NC(=O)c1ccc2cccc(Br)c2c1**

| ion formed | atom | proton affinity (kJ/mol) |
| --- | --- | --- |
| NC(=[OH+])c1ccc2cccc(Br)c2c1 | O | 897 |

**NC(=O)c1ccc2cccc(C(=O)O)c2c1**

| ion formed | atom | proton affinity (kJ/mol) |
| --- | --- | --- |
| NC(=[OH+])c1ccc2cccc(C(=O)O)c2c1 | O | 907 |
| NC(=O)c1ccc2cccc(C(O)=[OH+])c2c1 | O | 840 |

**NC(=O)c1ccc2cccc(C(F)(F)F)c2c1**

| ion formed | atom | proton affinity (kJ/mol) |
| --- | --- | --- |
| NC(=[OH+])c1ccc2cccc(C(F)(F)F)c2c1 | O | 890 |

**NC(=O)c1ccc2cccc(C3CC3)c2c1**

| ion formed | atom | proton affinity (kJ/mol) |
| --- | --- | --- |
| NC(=[OH+])c1ccc2cccc(C3CC3)c2c1 | O | 911 |